Conformers of N#Cc1cccc(C(=O)CC(F)(F)F)c1 (calculated, gas phase, atoms numbered as in the SMILES, hydrogens last, from a machine-learned potential, ±0.1 kcal/mol)

conformer: shape, energy above the lowest (kcal/mol)
- 1: C6-C7-C8-O9 -1°; C7-C8-C10-C11 -86°; C8-C10-C11-F12 -176°, 0.00
- 2: C6-C7-C8-O9 0°; C7-C8-C10-C11 180°; C8-C10-C11-F12 -61°, 0.03
- 3: C6-C7-C8-O9 179°; C7-C8-C10-C11 -87°; C8-C10-C11-F12 -178°, 0.20
- 4: C6-C7-C8-O9 179°; C7-C8-C10-C11 -179°; C8-C10-C11-F12 61°, 0.36